Tautomeric equilibria (calculated, gas phase, 298.15 K, machine-learned potential, ±2 kJ/mol)

| tautomer A | tautomer B | ΔH (A to B) (kJ/mol) | ΔG (A to B) (kJ/mol) |
| --- | --- | --- | --- |
| CSCN(C)C(O)=CC#N | CSCN(C)C(=O)CC#N | -51.8 | -53.0 |
| C=C(O)c1cccnc1OC | COc1ncccc1C(C)=O | -46.0 | -47.4 |
| C#CC(C)N=C(O)c1ccccc1 | C#CC(C)NC(=O)c1ccccc1 | -52.2 | -54.1 |
| C=C(O)CC1CCC(OC(F)(F)F)CC1 | CC(=O)CC1CCC(OC(F)(F)F)CC1 | -53.8 | -58.1 |
| CC(O)=CC1CCC(OC(F)(F)F)CC1 | CC(=O)CC1CCC(OC(F)(F)F)CC1 | -47.7 | -48.4 |